Computed bond strengths (isolated molecules, 298.15 K, machine-learned potential, ±0.5 kcal/mol):

C=CC(Nc1cncc(N(O)C=O)c1)c1ncno1

| bond | radicals formed | bond dissociation enthalpy (kcal/mol) |
| --- | --- | --- |
| C-N | C=C[CH]c1ncno1 + [NH]c1cncc(N(O)C=O)c1 | 51.7 |
| N-O | C=CC(Nc1cncc([N]C=O)c1)c1ncno1 + [OH] | 56.7 |
| C-N | C=CC(Nc1cncc([N]O)c1)c1ncno1 + [CH]=O | 68.7 |
| C-H | C=C[C](Nc1cncc(N(O)C=O)c1)c1ncno1 + [H] | 71.3 |
| O-H | C=CC(Nc1cncc(N([O])C=O)c1)c1ncno1 + [H] | 77.6 |
| C-C | [CH]=C + O=CN(O)c1cncc(N[CH]c2ncno2)c1 | 78.0 |
| C-N | C=CC(Nc1c[c]cnc1)c1ncno1 + O=C[N]O | 85.3 |
| C-C | C=C[CH]Nc1cncc(N(O)C=O)c1 + [c]1ncno1 | 88.3 |
| N-H | C=CC([N]c1cncc(N(O)C=O)c1)c1ncno1 + [H] | 89.7 |
| C-H | C=CC(Nc1cncc(N(O)[C]=O)c1)c1ncno1 + [H] | 96.8 |
| C-N | C=CC([NH])c1ncno1 + O=CN(O)c1c[c]cnc1 | 102.1 |
| C-H | C=CC(Nc1cn[c]c(N(O)C=O)c1)c1ncno1 + [H] | 105.6 |
| C-H | C=CC(Nc1[c]ncc(N(O)C=O)c1)c1ncno1 + [H] | 107.0 |
| C-H | C=[C]C(Nc1cncc(N(O)C=O)c1)c1ncno1 + [H] | 110.4 |
| C-H | C=CC(Nc1[c]c(N(O)C=O)cnc1)c1ncno1 + [H] | 111.8 |
| C-H | [CH]=CC(Nc1cncc(N(O)C=O)c1)c1ncno1 + [H] | 112.2 |
| C-H | C=CC(Nc1cncc(N(O)C=O)c1)c1n[c]no1 + [H] | 119.2 |

CC(C)(Br)CF

| bond | radicals formed | bond dissociation enthalpy (kcal/mol) |
| --- | --- | --- |
| C-Br | C[C](C)CF + [Br] | 70.7 |
| C-C | [CH3] + C[C](Br)CF | 89.8 |
| C-C | C[C](C)Br + [CH2]F | 90.1 |
| C-H | CC(C)(Br)[CH]F + [H] | 98.1 |
| C-H | [CH2]C(C)(Br)CF + [H] | 100.4 |
| C-F | [CH2]C(C)(C)Br + [F] | 110.6 |